## Computed reaction enthalpies from bond strengths (isolated molecules, 298.15 K, bond dissociation enthalpies in kcal/mol, from a machine-learned potential, ±0.6 kcal/mol)

CC(C)(C)c1ccc(C2CC2)cc1 + hydrogen bromide, Br → Brc1ccc(C2CC2)cc1 + isobutane, CC(C)C: ΔH 6.4 kcal/mol
  broken: C-C in CC(C)(C)c1ccc(C2CC2)cc1 98.6, Br-H in hydrogen bromide, Br 87.2
  formed: C-Br in Brc1ccc(C2CC2)cc1 82.6, C-H in isobutane, CC(C)C 96.8

CC(C)(C)c1ccc(S(C)(=O)=O)cc1 + bromine, BrBr → CS(=O)(=O)c1ccc(Br)cc1 + CC(C)(C)Br: ΔH -7.6 kcal/mol
  broken: C-C in CC(C)(C)c1ccc(S(C)(=O)=O)cc1 99.2, Br-Br in bromine, BrBr 46.0
  formed: C-Br in CS(=O)(=O)c1ccc(Br)cc1 81.7, C-Br in CC(C)(C)Br 71.1